Tautomeric equilibria (computed, gas phase, 298.15 K, from a machine-learned potential, ±0.4 kcal/mol):

tautomer A	tautomer B	ΔH (A to B) (kcal/mol)	ΔG (A to B) (kcal/mol)
NC(=O)CC=NCBr	N=C(O)CC=NCBr	13.1	13.2
NC(=O)CC=NCBr	N=C(O)C=CNCBr	6.2	7.0
NC(=O)CC=NCBr	NC(=O)C=CNCBr	-7.9	-7.7
NC(=O)CC=NCBr	NC(O)=CC=NCBr	3.9	4.6